Distorted molecules, computed positions (Å) and forces (kJ/mol/Å, ±0.9). Atoms in the order of the SMILES, hydrogens last

## NC(O)(O)Cc1cccs1

Energy above the relaxed shape: 169.5 kJ/mol

atom  x (Å)   y (Å)   z (Å)   Fx (kJ/mol/Å)  Fy (kJ/mol/Å)  Fz (kJ/mol/Å)
N1    1.344   -0.259  1.639   -289.2         -234.4         261.4
C2    1.587   0.292   0.401   231.2          224.1          -173.2
O3    2.657   1.220   0.634   -80.2          25.3           -93.3
O4    1.949   -0.697  -0.610  90.8           -145.8         414.2
C5    0.580   1.187   -0.227  -300.0         -96.5          -95.7
C6    -0.738  0.398   -0.413  88.0           484.8          529.4
C7    -1.107  -0.501  -1.219  280.2          -423.3         -725.4
C8    -2.370  -1.025  -1.133  -360.1         -93.6          79.1
C9    -3.075  -0.433  -0.101  341.1          19.0           -112.9
S10   -2.118  0.688   0.767   126.6          -2.0           -115.8
H11   0.458   -0.853  1.610   154.6          79.8           -5.9
H12   1.140   0.413   2.423   62.5           -52.9          -153.4
H13   3.352   0.740   1.039   101.7          -67.2          59.5
H14   2.387   -1.416  0.034   -123.9         192.8          -234.3
H15   0.886   1.423   -1.241  35.2           38.6           10.9
H16   0.322   2.080   0.356   61.0           -25.5          -14.2
H17   -0.364  -0.831  -2.141  -181.1         76.0           245.7
H18   -2.872  -1.809  -1.744  84.7           77.9           32.7
H19   -4.001  -0.596  0.237   -323.5         -77.0          91.3

## CC(C)CO[SiH2]C#N

Energy above the relaxed shape: 1051.1 kJ/mol

atom  x (Å)   y (Å)   z (Å)   Fx (kJ/mol/Å)  Fy (kJ/mol/Å)  Fz (kJ/mol/Å)
C1    1.941   -0.834  -0.278  -1244.1        -1989.5        -2074.3
C2    0.557   -0.213  -1.019  1311.6         -594.1         -993.0
C3    -0.100  -1.318  -2.014  279.2          552.7          -629.3
C4    -0.322  0.241   -0.299  -1481.2        675.7          1183.2
O5    0.136   1.393   0.796   156.0          -282.4         -338.9
Si6   -0.820  1.924   1.885   -178.4         511.9          101.0
C7    -1.538  0.749   2.982   -415.0         -1030.5        842.5
N8    -1.958  -0.267  3.836   348.8          859.6          -722.7
H9    2.603   -1.192  -1.023  63.9           -11.3          -12.2
H10   2.094   -0.367  0.304   733.9          1895.1         2218.0
H11   1.319   -1.690  0.310   202.5          91.7           -132.8
H12   1.070   0.605   -1.589  -84.0          -60.8          -31.9
H13   0.677   -1.704  -2.768  -25.9          54.6           152.9
H14   -0.542  -2.144  -1.729  -240.3         -351.9         242.1
H15   -0.788  -0.846  -3.038  131.5          -76.1          349.1
H16   -0.920  -0.526  0.429   149.9          136.2          -151.3
H17   -1.219  0.863   -0.790  192.5          -141.7         57.4
H18   -2.100  2.782   1.396   127.5          -118.9         18.8
H19   -0.137  3.009   2.791   -28.0          -120.5         -78.6